Conformers, calculated (isolated molecules, atoms numbered as in the SMILES, hydrogens last, ±0.4 kJ/mol):

**C#Cc1cc(C(C)=O)cc(S(C)(=O)=O)c1**

conformer	shape	relative energy (kJ/mol)
1	C4-C5-C6-C7 176°; C9-C10-S11-C12 -96°	0.00
2	C4-C5-C6-C7 5°; C9-C10-S11-C12 -85°	2.00
3	C4-C5-C6-C7 180°; C9-C10-S11-C12 179°	14.48

**C#Cc1cc(C)cc(C(C)=O)c1**

conformer	shape	relative energy (kJ/mol)
1	C7-C8-C9-C10 -179°	0.00
2	C7-C8-C9-C10 0°	1.79

**C#Cc1cc(C)cc(C(C)C)c1**

conformer	shape	relative energy (kJ/mol)
1	C7-C8-C9-C10 118°	0.00
2	C7-C8-C9-C10 -62°	0.05

**C#Cc1cc(C)cc(CC)c1**

conformer	shape	relative energy (kJ/mol)
1	C7-C8-C9-C10 -86°	0.00
2	C7-C8-C9-C10 -88°	0.03

**C#Cc1cc(C=C)cc(CN)c1**

conformer	shape	relative energy (kJ/mol)
1	C4-C5-C6-C7 -2°; C8-C9-C10-N11 -44°; C9-C10-N11-H21 176°	0.00
2	C4-C5-C6-C7 -173°; C8-C9-C10-N11 -136°; C9-C10-N11-H21 66°	0.70
3	C4-C5-C6-C7 174°; C8-C9-C10-N11 89°; C9-C10-N11-H21 -57°	0.76
4	C4-C5-C6-C7 -9°; C8-C9-C10-N11 -89°; C9-C10-N11-H21 -58°	0.81

**C#Cc1cc(C=C)cc(OC)c1**

conformer	shape	relative energy (kJ/mol)
1	C4-C5-C6-C7 -3°; C8-C9-O10-C11 -179°	0.00
2	C4-C5-C6-C7 -176°; C8-C9-O10-C11 1°	0.54